Electron affinities of radicals, calculated (isolated molecules, 298.15 K, from a machine-learned potential, ±0.5 kcal/mol)

radical                     anion                        electron affinity (kcal/mol)
[CH2]C(=O)OCC=CC(=O)CCO     [CH2-]C(=O)OCC=CC(=O)CCO     51.0
CC(=O)OCC=CC(=O)[CH]CO      CC(=O)OCC=CC(=O)[CH-]CO      57.5
CC(=O)OCC=CC(=O)CC[O]       CC(=O)OCC=CC(=O)CC[O-]       58.4
[CH2]S(=O)CC(=O)ON=CC(=O)O  [CH2-]S(=O)CC(=O)ON=CC(=O)O  65.6
CS(=O)[CH]C(=O)ON=CC(=O)O   CS(=O)[CH-]C(=O)ON=CC(=O)O   81.1
CS(=O)CC(=O)ON=CC([O])=O    CS(=O)CC(=O)ON=CC(=O)[O-]    106.2